Geometry and vibrations of CC(=O)NC[C@@H](C)C(C)C, C8H17NO (calculated, gas phase, Å, at the energy minimum)

27
CC(=O)NC[C@@H](C)C(C)C C8H17NO
C 0.007 -2.599 2.692
C 0.465 -1.988 1.390
O 0.417 -2.607 0.340
N 0.936 -0.717 1.473
C 1.428 0.014 0.323
C 0.465 1.089 -0.184
C 1.171 1.899 -1.266
C -0.882 0.501 -0.634
C -0.790 -0.305 -1.926
C -1.943 1.589 -0.757
H 0.017 -1.897 3.523
H -1.000 -2.985 2.557
H 0.657 -3.439 2.926
H 0.929 -0.265 2.368
H 2.380 0.478 0.586
H 1.620 -0.724 -0.455
H 0.255 1.758 0.659
H 1.493 1.257 -2.086
H 0.526 2.673 -1.679
H 2.058 2.388 -0.862
H -1.205 -0.183 0.156
H -0.530 0.333 -2.772
H -1.756 -0.761 -2.145
H -0.061 -1.110 -1.850
H -2.058 2.139 0.178
H -1.691 2.306 -1.540
H -2.909 1.154 -1.013

Vibrational wavenumbers, cm⁻¹: 39, 47, 72, 74, 102, 203, 216, 232, 250, 286, 292, 319, 344, 389, 433, 475, 507, 554, 633, 640, 746, 870, 900, 933, 948, 973, 978, 1006, 1026, 1056, 1062, 1125, 1158, 1182, 1184, 1222, 1265, 1298, 1326, 1354, 1375, 1392, 1403, 1406, 1411, 1418, 1426, 1480, 1483, 1492, 1496, 1499, 1508, 1514, 1519, 1520, 1563, 1745, 2994, 3028, 3031, 3036, 3039, 3045, 3057, 3100, 3103, 3106, 3110, 3118, 3123, 3126, 3140, 3149, 3659
Zero-point energy: 153.4 kcal/mol
Entropy at 298.15 K (vibrations below 60 cm^-1 counted as 60): 464.3 J/(mol K)
Rotational constants (GHz): 1.999, 0.769, 0.701